**Geometry (calculated, isolated molecules, Å, at the energy minimum)**

27
C12H9F3O2S
H 2.9600 -0.3133 1.3152
C -0.7146 -0.4275 3.1705
C -0.8219 0.4585 -1.7822
F -1.4379 -1.5606 -3.6228
H -3.0121 -1.5001 0.9188
H -2.5297 -0.6978 -1.2788
H 4.3165 0.6777 0.7385
C -1.8395 -1.0884 2.6608
C -2.1362 -1.0144 1.3252
O -1.1736 0.5976 -3.1290
H 0.9907 1.5832 -2.0616
S 2.2710 1.8014 0.3729
H 3.3158 -0.2095 -0.4337
F -1.1540 -0.0918 -5.1700
C -1.2914 -0.2943 0.4524
C 3.3125 0.3272 0.5108
C -0.8204 -0.4211 -3.9376
H 1.6288 1.4764 2.3251
C -0.1151 0.3577 0.9400
O 1.1537 0.9202 2.9670
C 0.7173 1.0248 -0.0199
H -0.4864 -0.4487 4.2262
C 0.1254 0.2936 2.3500
F 0.4904 -0.6669 -3.9019
C -1.6297 -0.2182 -0.9221
H -2.4791 -1.6429 3.3325
C 0.3593 1.0772 -1.3463

Structure: CSc1cc(OC(F)(F)F)cc2cccc(O)c12

44
C15H24N2O2S
C -2.6442 -0.4148 1.8500
H -3.0433 -1.6695 -1.2032
C -0.6140 -0.3687 -1.2161
H 3.8179 1.7150 0.1037
C -4.3823 -2.7214 3.9996
C 1.3774 -1.5007 0.2244
O -0.9402 -0.0916 0.1375
H 0.9433 1.1924 1.0164
C 1.9372 0.8584 0.7156
H -3.3650 -2.5617 4.3450
H 0.5421 -0.1214 -3.5382
C 1.8332 2.5910 -1.8317
H 2.6316 2.0530 -2.3448
H 3.0644 3.8844 -0.6310
C 0.5889 1.7125 -1.7223
S -5.0090 -1.2244 3.1949
C 2.2998 3.1194 -0.4807
C -2.1377 -0.5928 0.5412
H -5.0309 -2.9106 4.8525
C 3.2087 -0.4952 -0.9925
H 1.2500 -1.4978 1.3212
H 3.9092 -0.6564 -0.1701
H 3.1830 -1.3974 -1.5960
H 1.2689 -1.3599 -2.7621
H -4.4205 -3.5693 3.3217
H -4.9336 -2.0982 0.4192
C -3.8646 -1.0574 1.8948
O 1.2119 -2.5201 -0.4053
C 1.8163 -0.1836 -0.4151
H -1.3543 0.0984 -1.8760
H 3.0416 2.5320 1.4320
N -4.0961 -1.6036 0.6615
N 1.2199 -0.3489 -2.8201
H 1.4520 3.6192 -0.0019
H 2.3491 0.3238 1.5776
C -3.0508 -1.3282 -0.1853
C 0.7752 0.2003 -1.5371
H -0.0423 2.0845 -0.9118
H -0.6291 -1.4480 -1.3815
H 3.5826 0.3133 -1.6113
H -0.0058 1.8176 -2.6349
H -2.1787 0.1200 2.6589
H 1.5896 3.4463 -2.4645
C 2.8484 2.0604 0.4660

Structure: CSc1cc(OC[C@@]2(N)CCCCC[C@@]2(C)C=O)c[nH]1

44
C15H24N2O2S
C 0.7146 -0.5818 2.2120
H -2.3698 2.5542 -3.7615
C 1.3411 -1.8281 2.4574
H -0.3689 2.6587 0.5424
H 3.5600 -2.9114 4.7664
H 2.5688 -2.2910 6.1116
C 0.8787 -0.4074 -0.1311
H -0.4420 -1.3797 5.0554
O -1.8922 1.6253 1.3352
C -2.1593 1.6565 -3.1767
C 0.5849 -0.0684 -2.5363
H 1.5357 2.0217 -0.1942
O 0.8719 0.2410 1.1336
C -1.3332 0.6881 -4.0352
H -2.2739 2.7628 -1.3767
C -2.0337 -0.0908 -0.7761
H 0.2241 -1.2804 -0.1045
H 2.1707 1.5658 -1.6134
C 0.1708 0.7130 -3.7825
H 2.0274 -2.3631 1.8244
C -0.0919 -0.2749 3.2834
C 0.9027 -2.2490 3.6992
N 0.0479 -1.2946 4.1845
H -1.5240 0.9100 -5.0861
C -1.5226 2.1429 -1.8754
C -1.0469 1.0682 -0.8643
H 0.0520 -1.0226 -2.5283
H 0.6686 0.2493 -4.6360
C 2.7757 -3.1498 5.4791
C -1.0818 1.8215 0.4599
H -3.0439 0.2990 -0.6632
H -1.8404 -0.7119 0.0964
S 1.2795 -3.6827 4.6083
N 1.2979 1.7912 -1.1514
H -1.6798 -0.3367 -3.8816
H 3.0892 -3.9880 6.0984
H 0.5413 1.7384 -3.7270
H -0.7473 0.5624 3.4390
H -0.6771 2.7957 -2.0874
H -2.0053 -0.7123 -1.6691
H 1.8935 -0.7395 -0.3730
H 1.6471 -0.3211 -2.6183
H -3.1302 1.2071 -2.9633
C 0.4199 0.6125 -1.1743

Structure: CSc1cc(OC[C@@]2(N)CCCCC[C@]2(C)C=O)c[nH]1

47
C16H25NO4S
N 3.8093 -5.2963 -0.9720
H -1.8085 -0.7233 0.4402
C -0.8370 -1.1439 0.6846
H -2.8467 5.2517 1.3445
C -2.9300 5.3235 -0.8013
H -3.1730 2.7904 1.5455
H -0.4583 0.0961 2.3728
S 3.0243 -4.6702 1.8881
C 0.7341 -2.4515 -0.5800
C 2.3150 -3.9772 0.4250
H 0.7695 -2.3596 -2.7152
O 0.8417 1.0466 -0.5528
H 2.5883 -4.0121 -2.9460
O -0.2760 -1.5210 -0.5754
C 1.2116 -2.8135 -1.8396
C 1.2847 -3.0368 0.5496
C 0.0995 1.2061 0.6393
H 0.9479 -2.7892 1.5444
C 2.8086 -4.3338 -0.8349
H 2.5820 -6.8085 0.8576
C 2.2283 -3.7411 -1.9620
H -4.4086 4.7926 0.6895
H 4.4020 -5.3556 -0.1552
H 0.5157 0.2441 -0.9811
H 2.7760 -6.9052 2.6217
C -1.4326 3.0573 0.3375
H -1.5246 3.1272 -1.7885
H 1.0147 -0.4748 1.5831
H -3.4597 2.6778 -0.1834
H -0.9867 -2.0305 1.3015
C -2.9208 3.2397 0.5846
H -3.1874 6.3827 -0.8256
C -1.4375 5.1432 -1.0372
H -0.8718 5.6786 -0.2691
H -3.4909 4.8413 -1.6071
O -1.2067 1.6454 0.3927
C 0.0053 -0.1045 1.4058
H 1.2520 -6.3041 1.9339
C 2.3304 -6.3402 1.8059
C -1.0149 3.6836 -0.9897
H 0.6415 1.9586 1.2152
H 4.3483 -5.1983 -1.8168
H -1.1305 5.5531 -1.9990
C -3.3332 4.7050 0.5313
H 0.6720 2.7422 -1.2112
O 0.3833 3.6653 -1.1854
H -0.8507 3.5389 1.1343

Structure: CSc1cc(OCC[C@@H](O)O[C@@H]2CCCC[C@H]2O)ccc1N

25
C9H11NO2S2
H 0.3349 -0.8734 1.8013
S -0.3715 2.1401 -2.0809
H 1.0845 -3.2166 2.2097
S 1.3096 3.8715 -0.2306
C -0.5436 0.4506 -1.7718
H 1.8402 -1.2718 0.9331
C 0.6105 2.3446 -0.6873
C 0.4820 4.9918 -1.3682
H 0.7310 4.7541 -2.4000
O -1.3844 -2.5526 2.6139
H -2.3372 -2.6367 2.6621
C 0.1436 0.0779 -0.6347
H -1.4814 -3.0045 0.5878
H 0.8593 5.9831 -1.1311
N -1.9810 -1.0649 -3.2708
C -1.3294 -0.3850 -2.5926
C 0.5423 -2.9548 1.3000
C 0.8050 1.1658 -0.0089
C 0.7733 -1.4897 1.0156
H -0.5949 4.9685 -1.2205
H -1.0401 -4.3578 1.6454
H 0.9481 -3.5510 0.4822
H 1.3898 1.0938 0.8935
C -0.9232 -3.2840 1.4829
O 0.1326 -1.1989 -0.2301

Structure: CSc1cc(OCCCO)c(C#N)s1

25
C7H10N2O3S3
O -0.2019 1.5121 -1.8977
C -2.0556 -1.0572 1.5099
C -3.4260 -3.3314 2.0475
C -0.9588 0.3724 0.2597
H 2.2047 2.9929 -1.3818
C 1.6490 1.2721 -0.0583
H -1.3320 0.8902 2.3680
N -1.9870 -1.6107 0.2959
O 4.2475 0.8598 -2.2445
O -0.3669 2.8864 0.1790
C 2.6081 2.0779 -0.9521
H 3.5184 2.2987 -0.3999
C -1.4197 0.2029 1.5466
S -0.0450 1.6577 -0.4779
N -1.3112 -0.7225 -0.4448
S 2.2180 -0.3103 -0.7360
S -2.8513 -1.8303 2.8553
H -1.1212 -0.8946 -1.4169
C 2.8992 0.9510 -1.9371
H 2.2695 0.9671 -2.8236
H 1.7434 1.3928 1.0178
H -4.0947 -3.0889 1.2273
H 4.3591 0.3146 -3.0259
H -3.9596 -3.8914 2.8111
H -2.5858 -3.9113 1.6784

Structure: CSc1cc(S(=O)(=O)[C@@H]2C[C@@H](O)S2)[nH]n1